**Calculated proton affinities (isolated molecules, 298.15 K, machine-learned potential, ±0.02 eV)**

**CN(CC1CC1)[N+](=O)[O-]**

{"ion_formed": "C[NH+](CC1CC1)[N+](=O)[O-]", "atom": "N", "proton_affinity_ev": 8.669}

**CN(CC1CO1)[N+](=O)[O-]**

{"ion_formed": "C[NH+](CC1CO1)[N+](=O)[O-]", "atom": "N", "proton_affinity_ev": 8.564}

**CN(CC=O)[N+](=O)[O-]**

{"ion_formed": "C[NH+](CC=O)[N+](=O)[O-]", "atom": "N", "proton_affinity_ev": 8.372}

**CN(CCF)[N+](=O)[O-]**

{"ion_formed": "C[NH+](CCF)[N+](=O)[O-]", "atom": "N", "proton_affinity_ev": 8.387}

**CN(CCN)[N+](=O)[O-]**

{"ion_formed": "CN(CC[NH3+])[N+](=O)[O-]", "atom": "N", "proton_affinity_ev": 9.543}
{"ion_formed": "C[NH+](CCN)[N+](=O)[O-]", "atom": "N", "proton_affinity_ev": 8.917}

**CN(CCO)[N+](=O)[O-]**

{"ion_formed": "C[NH+](CCO)[N+](=O)[O-]", "atom": "N", "proton_affinity_ev": 8.716}

**CN(CCl)[N+](=O)[O-]**

{"ion_formed": "C[NH+](CCl)[N+](=O)[O-]", "atom": "N", "proton_affinity_ev": 8.051}

**CN(CN)[N+](=O)[O-]**

{"ion_formed": "CN(C[NH3+])[N+](=O)[O-]", "atom": "N", "proton_affinity_ev": 9.112}
{"ion_formed": "C[NH+](CN)[N+](=O)[O-]", "atom": "N", "proton_affinity_ev": 8.596}